**Calculated vibrations (isolated molecules, harmonic)**

[SiH3][SiH2]OCc1ccc(Cl)cc1, C7H11ClOSi2

Vibrational wavenumbers, cm⁻¹: 29, 51, 63, 102, 141, 177, 186, 242, 270, 340, 362, 375, 412, 414, 449, 525, 538, 624, 640, 669, 728, 765, 781, 821, 842, 847, 853, 909, 948, 954, 960, 964, 986, 1018, 1036, 1117, 1119, 1125, 1195, 1239, 1276, 1315, 1338, 1400, 1440, 1514, 1532, 1622, 1647, 2198, 2225, 2238, 2248, 2258, 3022, 3087, 3180, 3187, 3213, 3214
Zero-point energy: 98.6 kcal/mol
Entropy at 298.15 K (vibrations below 60 cm^-1 counted as 60): 469.3 J/(mol K)
Rotational constants (GHz): 1.309, 0.410, 0.355

O=C1[C@@H](OC(F)(F)F)CC[C@@H]1B(O)O, C6H8BF3O4

Vibrational wavenumbers, cm⁻¹: 20, 32, 62, 78, 131, 146, 174, 232, 254, 314, 360, 383, 411, 460, 514, 531, 559, 572, 628, 632, 651, 663, 733, 751, 769, 862, 887, 903, 949, 994, 1010, 1031, 1090, 1099, 1135, 1150, 1185, 1192, 1194, 1226, 1272, 1280, 1317, 1321, 1330, 1346, 1388, 1409, 1453, 1502, 1514, 1794, 2998, 3041, 3056, 3063, 3132, 3139, 3731, 3847
Zero-point energy: 98.5 kcal/mol
Entropy at 298.15 K (vibrations below 60 cm^-1 counted as 60): 476.8 J/(mol K)
Rotational constants (GHz): 1.614, 0.334, 0.301

CSCC(=O)OB(O)c1cncn1/C(=N/OCNC=O)[N+](=O)[O-], C9H12BN5O7S

Vibrational wavenumbers, cm⁻¹: 16, 26, 35, 47, 50, 57, 67, 74, 78, 97, 104, 114, 137, 155, 165, 188, 198, 200, 224, 264, 275, 290, 305, 317, 343, 374, 390, 400, 462, 521, 540, 561, 578, 594, 646, 658, 679, 697, 729, 760, 762, 775, 783, 817, 845, 847, 861, 899, 904, 924, 952, 990, 1004, 1022, 1029, 1036, 1049, 1080, 1126, 1136, 1159, 1168, 1234, 1243, 1257, 1288, 1300, 1301, 1319, 1349, 1362, 1365, 1411, 1424, 1436, 1457, 1462, 1466, 1484, 1494, 1506, 1543, 1592, 1615, 1676, 1782, 1786, 3021, 3053, 3087, 3091, 3149, 3157, 3162, 3165, 3263, 3266, 3652, 3685
Zero-point energy: 155.1 kcal/mol
Entropy at 298.15 K (vibrations below 60 cm^-1 counted as 60): 685.5 J/(mol K)
Rotational constants (GHz): 0.293, 0.204, 0.141

CSCC(=O)OB(O)c1cncn1/C(=N\OCNC=O)[N+](=O)[O-], C9H12BN5O7S

Vibrational wavenumbers, cm⁻¹: 13, 17, 23, 32, 45, 56, 63, 74, 76, 82, 100, 105, 127, 142, 157, 174, 196, 214, 244, 257, 280, 288, 296, 322, 354, 375, 407, 428, 475, 526, 563, 565, 580, 615, 651, 659, 693, 728, 732, 757, 762, 775, 784, 812, 821, 853, 864, 891, 913, 927, 946, 985, 997, 1018, 1022, 1037, 1045, 1094, 1136, 1140, 1155, 1167, 1219, 1249, 1251, 1279, 1309, 1319, 1324, 1364, 1366, 1373, 1401, 1418, 1422, 1428, 1458, 1474, 1490, 1492, 1494, 1541, 1600, 1629, 1707, 1762, 1790, 3011, 3049, 3086, 3103, 3142, 3153, 3159, 3173, 3262, 3268, 3645, 3677
Zero-point energy: 155.1 kcal/mol
Entropy at 298.15 K (vibrations below 60 cm^-1 counted as 60): 690.6 J/(mol K)
Rotational constants (GHz): 0.447, 0.111, 0.103

CSc1coc([C@@H](C)CS(N)(=O)=O)n1, C7H12N2O3S2

Vibrational wavenumbers, cm⁻¹: 30, 43, 67, 80, 124, 135, 148, 174, 190, 224, 240, 276, 292, 334, 339, 359, 412, 424, 473, 507, 549, 559, 658, 662, 671, 728, 757, 779, 781, 906, 914, 934, 972, 979, 981, 998, 1025, 1106, 1113, 1119, 1137, 1183, 1187, 1200, 1245, 1291, 1352, 1353, 1361, 1371, 1403, 1421, 1455, 1471, 1492, 1504, 1510, 1578, 1582, 1616, 3048, 3053, 3067, 3098, 3130, 3134, 3139, 3150, 3156, 3308, 3474, 3628
Zero-point energy: 126.0 kcal/mol
Entropy at 298.15 K (vibrations below 60 cm^-1 counted as 60): 514.6 J/(mol K)
Rotational constants (GHz): 0.828, 0.419, 0.320